Calculated bond lengths and angles (gas phase, atoms numbered as in the SMILES, hydrogens last)

CC(=O)OCOc1cccc(C(C)(C)C)c1:

| bond | length (Å) |
| --- | --- |
| C1-C2 | 1.497 |
| C2=O3 | 1.204 |
| C2-O4 | 1.351 |
| O4-C5 | 1.430 |
| C5-O6 | 1.386 |
| O6-C7 | 1.376 |
| C7:C8 | 1.393 |
| C8:C9 | 1.382 |
| C9:C10 | 1.396 |
| C10:C11 | 1.390 |
| C11-C12 | 1.526 |
| C12-C13 | 1.526 |
| C12-C14 | 1.533 |
| C12-C15 | 1.534 |
| C11:C16 | 1.403 |
| C16:C7 | 1.386 |

| angle | value (degrees) |
| --- | --- |
| C1-C2-O3 | 125.5 |
| C1-C2-O4 | 110.4 |
| O3-C2-O4 | 124.2 |
| C2-O4-C5 | 118.2 |
| O4-C5-O6 | 109.5 |
| C5-O6-C7 | 118.4 |
| O6-C7-C8 | 115.0 |
| O6-C7-C16 | 124.3 |
| C8-C7-C16 | 120.7 |
| C7-C8-C9 | 118.9 |
| C8-C9-C10 | 120.9 |
| C9-C10-C11 | 120.4 |
| C10-C11-C12 | 123.1 |
| C10-C11-C16 | 118.5 |

CN(C)CSSCOC(F)(F)F:

| bond | length (Å) |
| --- | --- |
| C1-N2 | 1.451 |
| N2-C3 | 1.451 |
| N2-C4 | 1.419 |
| C4-S5 | 1.891 |
| S5-S6 | 2.031 |
| S6-C7 | 1.785 |
| C7-O8 | 1.439 |
| O8-C9 | 1.341 |
| C9-F10 | 1.337 |
| C9-F11 | 1.321 |
| C9-F12 | 1.338 |

| angle | value (degrees) |
| --- | --- |
| C1-N2-C3 | 112.3 |
| C1-N2-C4 | 113.3 |
| C3-N2-C4 | 114.1 |
| N2-C4-S5 | 114.7 |
| C4-S5-S6 | 102.8 |
| S5-S6-C7 | 102.9 |
| S6-C7-O8 | 109.5 |
| C7-O8-C9 | 114.6 |
| O8-C9-F10 | 112.5 |
| O8-C9-F11 | 108.2 |
| O8-C9-F12 | 112.6 |
| F10-C9-F11 | 108.5 |
| F10-C9-F12 | 106.6 |
| F11-C9-F12 | 108.2 |